## Vibrations (calculated, isolated molecules, harmonic)

### COCC[C@@H](CO)[C@@H]1CO1, C7H14O3

Frequencies (harmonic, cm-1): 28, 67, 86, 124, 173, 180, 221, 251, 263, 317, 327, 375, 477, 548, 644, 681, 777, 845, 858, 884, 936, 958, 1009, 1032, 1039, 1100, 1102, 1148, 1156, 1172, 1174, 1187, 1197, 1213, 1255, 1262, 1284, 1291, 1333, 1356, 1394, 1408, 1430, 1468, 1474, 1480, 1490, 1502, 1510, 1513, 1530, 1535, 2999, 3002, 3008, 3021, 3032, 3048, 3070, 3082, 3088, 3110, 3145, 3154, 3205, 3675
Zero-point energy: 554 kJ/mol
Entropy at 298.15 K (vibrations below 60 cm^-1 counted as 60): 435.0 J/(mol K)
Rotational constants (GHz): 2.078, 0.817, 0.704

### COCC[C@@H](CO)[C@H]1CO1, C7H14O3

Frequencies (harmonic, cm-1): 41, 67, 84, 99, 158, 180, 209, 238, 268, 312, 326, 385, 430, 453, 526, 582, 773, 846, 852, 922, 941, 967, 1027, 1037, 1095, 1098, 1120, 1137, 1158, 1164, 1175, 1184, 1197, 1214, 1251, 1263, 1269, 1288, 1312, 1351, 1381, 1394, 1425, 1455, 1466, 1482, 1486, 1500, 1513, 1522, 1529, 1535, 2976, 2977, 2993, 3011, 3032, 3048, 3070, 3080, 3090, 3107, 3116, 3141, 3214, 3799
Zero-point energy: 552 kJ/mol
Entropy at 298.15 K (vibrations below 60 cm^-1 counted as 60): 442.0 J/(mol K)
Rotational constants (GHz): 1.967, 0.801, 0.655

### N#CCCl, C2H2ClN

Frequencies (harmonic, cm-1): 183, 340, 488, 766, 925, 955, 1215, 1303, 1480, 2304, 3106, 3167
Zero-point energy: 97 kJ/mol
Entropy at 298.15 K (vibrations below 60 cm^-1 counted as 60): 286.2 J/(mol K)
Rotational constants (GHz): 25.351, 3.160, 2.860

### CC(=O)c1c(C(=O)O)coc1O, C7H6O5

Frequencies (harmonic, cm-1): 27, 77, 148, 164, 172, 198, 237, 326, 334, 371, 439, 498, 545, 586, 613, 620, 652, 699, 740, 774, 783, 822, 902, 970, 1030, 1052, 1082, 1152, 1170, 1222, 1298, 1327, 1379, 1421, 1435, 1457, 1479, 1533, 1591, 1624, 1692, 1807, 3064, 3138, 3170, 3175, 3309, 3782
Zero-point energy: 335 kJ/mol
Entropy at 298.15 K (vibrations below 60 cm^-1 counted as 60): 423.7 J/(mol K)
Rotational constants (GHz): 1.382, 0.853, 0.529

### C(=C/[C@@H]1C[C@H]1[C@@H]1CO1)/C1CC1, C10H14O

Frequencies (harmonic, cm-1): 29, 52, 66, 122, 141, 194, 239, 294, 320, 347, 469, 546, 569, 612, 734, 770, 774, 828, 834, 859, 882, 903, 919, 930, 935, 969, 982, 1006, 1051, 1062, 1075, 1085, 1107, 1112, 1118, 1129, 1138, 1166, 1181, 1205, 1206, 1228, 1235, 1287, 1292, 1311, 1358, 1405, 1448, 1474, 1475, 1506, 1515, 1530, 1712, 3110, 3125, 3130, 3143, 3144, 3148, 3151, 3158, 3182, 3196, 3207, 3230, 3238, 3244
Zero-point energy: 569 kJ/mol
Entropy at 298.15 K (vibrations below 60 cm^-1 counted as 60): 436.0 J/(mol K)
Rotational constants (GHz): 2.037, 0.539, 0.471

### COC[SiH2]c1ccc(C(F)(F)F)cc1, C9H11F3OSi

Frequencies (harmonic, cm-1): 9, 21, 42, 66, 81, 129, 136, 187, 215, 237, 243, 292, 360, 392, 400, 408, 481, 500, 557, 585, 604, 642, 691, 705, 715, 764, 792, 825, 851, 868, 904, 953, 970, 984, 1000, 1040, 1084, 1125, 1144, 1157, 1177, 1183, 1206, 1212, 1217, 1241, 1302, 1330, 1350, 1358, 1422, 1468, 1488, 1498, 1516, 1544, 1608, 1657, 2241, 2254, 2967, 2999, 3007, 3059, 3141, 3175, 3187, 3209, 3210
Zero-point energy: 481 kJ/mol
Entropy at 298.15 K (vibrations below 60 cm^-1 counted as 60): 509.7 J/(mol K)
Rotational constants (GHz): 1.338, 0.249, 0.225